Tautomeric equilibria, computed (gas phase, 298.15 K, ±0.4 kcal/mol)

{"tautomer_a": "O=C(O)COC=C(O)O", "tautomer_b": "O=C(O)COCC(=O)O", "delta_h_a_to_b_kcal_per_mol": -23.7, "delta_g_a_to_b_kcal_per_mol": -23.3}
{"tautomer_a": "OC(O)=COC=C(O)O", "tautomer_b": "O=C(O)COCC(=O)O", "delta_h_a_to_b_kcal_per_mol": -50.0, "delta_g_a_to_b_kcal_per_mol": -48.7}